**Geometry and vibrations, calculated (isolated molecules, Å, at the energy minimum)**

C#Cc1ncc(C(O)O)cc1C(C)C, C11H13NO2:

Frequencies (harmonic, cm-1): 31, 45, 75, 116, 128, 139, 196, 237, 270, 278, 290, 311, 330, 342, 399, 411, 436, 458, 505, 531, 578, 584, 604, 642, 651, 658, 725, 756, 801, 887, 933, 943, 966, 970, 979, 1058, 1098, 1106, 1112, 1148, 1198, 1212, 1243, 1255, 1270, 1297, 1312, 1344, 1373, 1401, 1421, 1422, 1439, 1458, 1489, 1494, 1501, 1514, 1519, 1596, 1646, 2166, 3030, 3036, 3049, 3052, 3106, 3112, 3119, 3121, 3186, 3223, 3462, 3800, 3834
Zero-point energy: 576.8 kJ/mol
Entropy at 298.15 K (vibrations below 60 cm^-1 counted as 60): 490.7 J/(mol K)
Rotational constants (GHz): 1.085, 0.467, 0.351

27
C#Cc1ncc(C(O)O)cc1C(C)C
C 3.7296 0.8334 1.4102
C 2.6932 0.8830 0.7941
C 1.4501 0.9141 0.0739
N 1.3972 1.7590 -0.9666
C 0.2655 1.8075 -1.6642
C -0.8532 1.0320 -1.3694
C -2.1020 1.1647 -2.2046
O -2.8667 0.0027 -2.0143
O -1.8212 1.3846 -3.5605
C -0.7846 0.1726 -0.2805
C 0.3826 0.0912 0.4716
C 0.5296 -0.8607 1.6350
C 1.2003 -2.1538 1.1666
C -0.7920 -1.1623 2.3312
H 4.6478 0.8016 1.9420
H 0.2479 2.4926 -2.5014
H -2.6704 2.0471 -1.9028
H -3.6766 0.1116 -2.5186
H -1.2449 0.6730 -3.8566
H -1.6436 -0.4318 -0.0326
H 1.1942 -0.3815 2.3564
H 1.3463 -2.8344 2.0055
H 2.1709 -1.9500 0.7167
H 0.5757 -2.6543 0.4252
H -0.6084 -1.7509 3.2291
H -1.4583 -1.7423 1.6919
H -1.3090 -0.2485 2.6225

C#Cc1ncc(/C=N/c2cocc2/C=C\C(N)=O)o1, C13H9N3O3:

Frequencies (harmonic, cm-1): 17, 32, 38, 46, 69, 94, 128, 139, 159, 171, 190, 193, 212, 279, 286, 346, 382, 419, 440, 485, 548, 559, 575, 597, 611, 639, 644, 650, 674, 692, 722, 733, 736, 770, 777, 823, 846, 864, 877, 886, 939, 977, 984, 1017, 1024, 1080, 1094, 1150, 1154, 1198, 1231, 1238, 1262, 1275, 1306, 1321, 1334, 1376, 1419, 1486, 1536, 1564, 1608, 1618, 1629, 1667, 1679, 1749, 2189, 3067, 3151, 3170, 3283, 3285, 3331, 3461, 3616, 3757
Zero-point energy: 523.8 kJ/mol
Entropy at 298.15 K (vibrations below 60 cm^-1 counted as 60): 563.9 J/(mol K)
Rotational constants (GHz): 0.996, 0.128, 0.116

28
C#Cc1ncc(/C=N/c2cocc2/C=C\C(N)=O)o1
C -2.6488 5.8138 -3.9000
C -2.4350 4.7140 -3.4576
C -2.1787 3.4253 -2.9293
N -2.4133 2.2727 -3.4828
C -1.9829 1.3540 -2.5506
C -1.4979 2.0104 -1.4614
C -0.9174 1.6110 -0.2008
N -0.7297 0.3730 0.0583
C -0.2408 0.0367 1.3199
C -0.5067 0.6072 2.5248
O 0.1349 -0.0748 3.5090
C 0.8197 -1.0889 2.9288
C 0.6232 -1.0959 1.5761
C 1.0890 -1.9454 0.4983
C 1.8787 -3.0351 0.4610
C 2.5400 -3.7084 1.5954
N 3.2465 -4.8199 1.2437
O 2.4940 -3.3290 2.7549
O -1.6215 3.3518 -1.6970
H -2.8386 6.7807 -4.2960
H -2.0472 0.2939 -2.7116
H -0.6488 2.4126 0.4906
H -1.1461 1.4127 2.8348
H 1.3983 -1.7181 3.5740
H 0.7008 -1.6245 -0.4620
H 2.0472 -3.4751 -0.5141
H 3.2151 -5.1949 0.3165
H 3.6661 -5.3598 1.9773

C#Cc1ncc(F)c2c1CN(C(C)C)[C@@H](S(C)(=O)=O)N2, C13H16FN3O2S:

Frequencies (harmonic, cm-1): 34, 43, 53, 63, 78, 104, 108, 155, 172, 198, 211, 222, 230, 244, 265, 267, 286, 315, 331, 338, 372, 397, 415, 435, 456, 465, 485, 513, 526, 550, 556, 584, 614, 636, 665, 665, 698, 710, 732, 763, 768, 791, 847, 911, 929, 930, 952, 958, 968, 979, 1039, 1042, 1068, 1101, 1149, 1156, 1179, 1210, 1232, 1251, 1276, 1285, 1290, 1315, 1332, 1344, 1353, 1362, 1368, 1393, 1406, 1413, 1427, 1451, 1454, 1463, 1480, 1484, 1492, 1498, 1512, 1516, 1536, 1634, 1651, 2167, 3036, 3038, 3042, 3062, 3065, 3075, 3111, 3117, 3127, 3128, 3131, 3166, 3184, 3191, 3461, 3590
Zero-point energy: 740.7 kJ/mol
Entropy at 298.15 K (vibrations below 60 cm^-1 counted as 60): 595.5 J/(mol K)
Rotational constants (GHz): 0.397, 0.288, 0.229

36
C#Cc1ncc(F)c2c1CN(C(C)C)[C@@H](S(C)(=O)=O)N2
C -4.3406 -0.7174 0.2550
C -3.3222 -0.9007 0.8761
C -2.0776 -1.0871 1.5685
N -2.1166 -1.7970 2.7048
C -0.9627 -1.9661 3.3517
C 0.2285 -1.4565 2.8847
F 1.3709 -1.6522 3.5653
C 0.2843 -0.7245 1.7047
C -0.9173 -0.5265 1.0271
C -0.9257 0.3259 -0.2124
N 0.3966 0.4661 -0.8343
C 0.6934 -0.5154 -1.8995
C -0.1277 -0.1967 -3.1398
C 0.5219 -1.9749 -1.4855
C 1.4608 0.6521 0.0956
S 1.4548 2.3436 0.7927
C 1.5666 3.3835 -0.6288
O 2.6775 2.4454 1.5417
O 0.2010 2.5913 1.4445
N 1.4868 -0.2781 1.1984
H -5.2534 -0.5665 -0.2659
H -0.9805 -2.5295 4.2749
H -1.3064 1.3141 0.0472
H -1.6071 -0.0941 -0.9477
H 1.7442 -0.3513 -2.1501
H -1.1906 -0.3699 -2.9724
H 0.1808 -0.8405 -3.9625
H 0.0097 0.8416 -3.4359
H 0.8180 -2.6260 -2.3076
H -0.5198 -2.1948 -1.2483
H 1.1319 -2.2179 -0.6173
H 2.4142 0.5992 -0.4311
H 2.4744 3.1444 -1.1761
H 1.6148 4.3992 -0.2425
H 0.6819 3.2375 -1.2400
H 2.2352 -0.1604 1.8650

C#Cc1ncc(N(C)CC#N)nc1C, C10H10N4:

Frequencies (harmonic, cm-1): 30, 40, 72, 80, 114, 127, 178, 204, 211, 236, 297, 326, 346, 377, 431, 458, 484, 490, 539, 608, 612, 629, 646, 669, 692, 736, 793, 896, 897, 924, 972, 1003, 1058, 1061, 1148, 1158, 1178, 1212, 1262, 1294, 1319, 1377, 1400, 1410, 1438, 1460, 1465, 1478, 1487, 1503, 1518, 1532, 1579, 1608, 2167, 2288, 3015, 3049, 3090, 3109, 3115, 3145, 3158, 3159, 3209, 3462
Zero-point energy: 484.7 kJ/mol
Entropy at 298.15 K (vibrations below 60 cm^-1 counted as 60): 490.3 J/(mol K)
Rotational constants (GHz): 1.444, 0.416, 0.360

24
C#Cc1ncc(N(C)CC#N)nc1C
C 2.8828 -3.6503 1.0081
C 2.1096 -2.7281 0.9168
C 1.2222 -1.6173 0.7606
N 0.2531 -1.4487 1.6712
C -0.5606 -0.4182 1.5149
C -0.4104 0.4821 0.4438
N -1.2092 1.6035 0.3082
C -2.4420 1.6745 1.0725
C -1.2529 2.2260 -0.9971
C -2.1466 1.5053 -1.9269
N -2.8782 0.9225 -2.6065
N 0.5403 0.2957 -0.4727
C 1.3612 -0.7434 -0.3272
C 2.4193 -0.9458 -1.3642
H 3.5501 -4.4701 1.1058
H -1.3439 -0.3084 2.2494
H -2.2289 1.6198 2.1367
H -3.1452 0.8806 0.8040
H -2.9110 2.6351 0.8761
H -1.6173 3.2455 -0.8886
H -0.2543 2.2473 -1.4203
H 3.4107 -0.9045 -0.9139
H 2.3330 -0.1758 -2.1245
H 2.3182 -1.9271 -1.8263